## Enthalpies of isomers, computed (isolated molecules, 298.15 K)

### C4H9N3O (±0.8 kJ/mol)

isomer: enthalpy above the lowest of these (kJ/mol)
C1N[C@H]2NCO[C@@H]2N1: 110.3
C1N[C@H]2NCO[C@H]2N1: 0.0

### C11H15N7O3 (±4 kJ/mol)

O=C(c1nnon1)[C@H](CN[C@H]1CCCCN1)c1cnon1: 447.6
CO/C=C(\CCO)n1nnc(NC(=O)c2cc(C)[nH]n2)n1: 160.3
COC(=O)[C@](C)(C(C)=O)[C@](C)(c1nc[nH]n1)c1nn[nH]n1: 73.5
COC(=O)N(C(=O)n1ncc(C(C)(C)C)n1)c1ncn[nH]1: 0.0

### C6H12O4S (±0.9 kJ/mol)

COC(=O)C[C@H](CO)[S@](C)=O: 0.0
COC(=O)C[C@H](CO)[S@@](C)=O: 13.5

### C5H9N3S (±0.8 kJ/mol)

CSC/C=C\CN=[N+]=[N-]: 6.1
CSC/C=C/CN=[N+]=[N-]: 0.0